## Calculated conformers (gas phase, atoms numbered as in the SMILES, hydrogens last, from a machine-learned potential, ±0.004 eV)

### CNC(=O)CCc1ccccc1

conformer: shape, energy above the lowest (eV)
1: C1-N2-C3-O4 8°; N2-C3-C5-C6 114°; C3-C5-C6-C7 -62°; C5-C6-C7-C8 91°, 0.000
2: C1-N2-C3-O4 7°; N2-C3-C5-C6 116°; C3-C5-C6-C7 -62°; C5-C6-C7-C8 91°, 0.001
3: C1-N2-C3-O4 7°; N2-C3-C5-C6 118°; C3-C5-C6-C7 -64°; C5-C6-C7-C8 -90°, 0.002
4: C1-N2-C3-O4 2°; N2-C3-C5-C6 124°; C3-C5-C6-C7 -64°; C5-C6-C7-C8 91°, 0.013

### COc1ccc([SiH2]OCc2ccc(F)cc2)cc1

1: C1-O2-C3-C4 -5°; C5-C6-Si7-O8 103°; C6-Si7-O8-C9 -76°; Si7-O8-C9-C10 57°; O8-C9-C10-C11 56°, 0.000
2: C1-O2-C3-C4 176°; C5-C6-Si7-O8 -109°; C6-Si7-O8-C9 52°; Si7-O8-C9-C10 -84°; O8-C9-C10-C11 -55°, 0.001
3: C1-O2-C3-C4 4°; C5-C6-Si7-O8 -54°; C6-Si7-O8-C9 -59°; Si7-O8-C9-C10 78°; O8-C9-C10-C11 -110°, 0.001
4: C1-O2-C3-C4 178°; C5-C6-Si7-O8 -67°; C6-Si7-O8-C9 -48°; Si7-O8-C9-C10 85°; O8-C9-C10-C11 54°, 0.027
5: C1-O2-C3-C4 180°; C5-C6-Si7-O8 115°; C6-Si7-O8-C9 -45°; Si7-O8-C9-C10 -58°; O8-C9-C10-C11 -64°, 0.043

### C=CCCOC(=N)CN(C)C

1: C1-C2-C3-C4 123°; C2-C3-C4-O5 -56°; C3-C4-O5-C6 -78°; C4-O5-C6-N7 -1°; O5-C6-C8-N9 -163°, 0.000
2: C1-C2-C3-C4 -117°; C2-C3-C4-O5 -178°; C3-C4-O5-C6 -180°; C4-O5-C6-N7 1°; O5-C6-C8-N9 -163°, 0.005
3: C1-C2-C3-C4 120°; C2-C3-C4-O5 62°; C3-C4-O5-C6 83°; C4-O5-C6-N7 -3°; O5-C6-C8-N9 165°, 0.012
4: C1-C2-C3-C4 0°; C2-C3-C4-O5 179°; C3-C4-O5-C6 -179°; C4-O5-C6-N7 1°; O5-C6-C8-N9 -161°, 0.020
5: C1-C2-C3-C4 -1°; C2-C3-C4-O5 70°; C3-C4-O5-C6 -177°; C4-O5-C6-N7 -3°; O5-C6-C8-N9 164°, 0.029

### N#C[C@@](O)(C[C@@H]1CO1)c1ccc([N+](=O)[O-])cc1

1: C2-C3-O4-H18 86°; C2-C3-C5-C6 -68°; C3-C5-C6-C7 31°; C2-C3-C9-C10 143°; C11-C12-N13-O14 0°; hydrogen bond O4-H···O8 1.83 Å, 0.000
2: C2-C3-O4-H18 146°; C2-C3-C5-C6 177°; C3-C5-C6-C7 130°; C2-C3-C9-C10 135°; C11-C12-N13-O14 180°; hydrogen bond O4-H···O8 1.92 Å, 0.025
3: C2-C3-O4-H18 -67°; C2-C3-C5-C6 61°; C3-C5-C6-C7 148°; C2-C3-C9-C10 -17°; C11-C12-N13-O14 -179°, 0.069
4: C2-C3-O4-H18 -64°; C2-C3-C5-C6 62°; C3-C5-C6-C7 -92°; C2-C3-C9-C10 166°; C11-C12-N13-O14 -1°, 0.087